## Bond dissociation enthalpy by substituent (computed, isolated molecules, 298.15 K, machine-learned potential, ±2 kJ/mol)

{"substituent": "benzyl", "molecule": "Cc1ccc(Cc2ccccc2)nn1", "product": "Cc1[c]cc(Cc2ccccc2)nn1 + [H]", "bond_dissociation_enthalpy_kj_per_mol": 462.5}
{"substituent": "vinyl", "molecule": "C=Cc1ccc(C)nn1", "product": "C=Cc1c[c]c(C)nn1 + [H]", "bond_dissociation_enthalpy_kj_per_mol": 462.9}
{"substituent": "methoxycarbonyl", "molecule": "COC(=O)c1ccc(C)nn1", "product": "COC(=O)c1c[c]c(C)nn1 + [H]", "bond_dissociation_enthalpy_kj_per_mol": 464.7}
{"substituent": "acetamido", "molecule": "CC(=O)Nc1ccc(C)nn1", "product": "CC(=O)Nc1c[c]c(C)nn1 + [H]", "bond_dissociation_enthalpy_kj_per_mol": 465.5}
{"substituent": "cyano", "molecule": "Cc1ccc(C#N)nn1", "product": "Cc1[c]cc(C#N)nn1 + [H]", "bond_dissociation_enthalpy_kj_per_mol": 466.6}

{"substituent": "methylthio", "molecule": "CSCC(C)CBr", "product": "CSC[C](C)CBr + [H]", "bond_dissociation_enthalpy_kj_per_mol": 387.2}
{"substituent": "benzyl", "molecule": "CC(CBr)CCc1ccccc1", "product": "C[C](CBr)CCc1ccccc1 + [H]", "bond_dissociation_enthalpy_kj_per_mol": 388.2}
{"substituent": "hydroxy", "molecule": "CC(CO)CBr", "product": "C[C](CO)CBr + [H]", "bond_dissociation_enthalpy_kj_per_mol": 391.6}
{"substituent": "acetamido", "molecule": "CC(=O)NCC(C)CBr", "product": "C[C](CBr)CNC(C)=O + [H]", "bond_dissociation_enthalpy_kj_per_mol": 391.9}
{"substituent": "acetyl", "molecule": "CC(=O)CC(C)CBr", "product": "C[C](CBr)CC(C)=O + [H]", "bond_dissociation_enthalpy_kj_per_mol": 394.4}

{"substituent": "2-furyl", "molecule": "NC(Cc1cccs1)c1ccco1", "product": "[NH2] + [CH](Cc1cccs1)c1ccco1", "bond_dissociation_enthalpy_kj_per_mol": 306.2}
{"substituent": "isopropenyl", "molecule": "C=C(C)C(N)Cc1cccs1", "product": "C=C(C)[CH]Cc1cccs1 + [NH2]", "bond_dissociation_enthalpy_kj_per_mol": 314.5}
{"substituent": "mercapto", "molecule": "NC(S)Cc1cccs1", "product": "[NH2] + S[CH]Cc1cccs1", "bond_dissociation_enthalpy_kj_per_mol": 344.5}
{"substituent": "hydroxy", "molecule": "NC(O)Cc1cccs1", "product": "[NH2] + O[CH]Cc1cccs1", "bond_dissociation_enthalpy_kj_per_mol": 373.8}
{"substituent": "trifluoromethoxy", "molecule": "NC(Cc1cccs1)OC(F)(F)F", "product": "[NH2] + FC(F)(F)O[CH]Cc1cccs1", "bond_dissociation_enthalpy_kj_per_mol": 391.8}